## Vibrations, computed (isolated molecules, harmonic)

### O=C(Cc1nnns1)OC(=O)[C@H]1CCC[C@@H]2CNN[C@H]21, C11H15N5O3S

Harmonic vibrations (cm^-1): 9, 32, 34, 64, 90, 114, 134, 140, 189, 212, 219, 236, 245, 274, 319, 323, 334, 361, 389, 451, 478, 503, 535, 572, 580, 600, 656, 663, 684, 689, 736, 742, 787, 816, 849, 864, 872, 879, 907, 933, 943, 945, 951, 967, 994, 1037, 1046, 1056, 1065, 1077, 1105, 1108, 1129, 1148, 1159, 1189, 1204, 1219, 1234, 1246, 1260, 1275, 1288, 1298, 1315, 1324, 1347, 1359, 1375, 1380, 1384, 1392, 1419, 1433, 1439, 1442, 1487, 1489, 1497, 1506, 1507, 1522, 1784, 1867, 2978, 3016, 3025, 3035, 3038, 3050, 3052, 3064, 3082, 3094, 3104, 3118, 3126, 3481, 3528
Zero-point energy: 173.7 kcal/mol
Entropy at 298.15 K (vibrations below 60 cm^-1 counted as 60): 559.2 J/(mol K)
Rotational constants (GHz): 0.720, 0.193, 0.172

### CC=C=CCF, C5H7F

Harmonic vibrations (cm^-1): 63, 144, 159, 210, 238, 422, 531, 569, 726, 864, 901, 990, 1038, 1062, 1095, 1116, 1161, 1264, 1310, 1399, 1414, 1462, 1494, 1512, 1516, 2030, 3042, 3062, 3107, 3124, 3137, 3152, 3161
Zero-point energy: 66.4 kcal/mol
Entropy at 298.15 K (vibrations below 60 cm^-1 counted as 60): 347.9 J/(mol K)
Rotational constants (GHz): 10.018, 1.441, 1.345

### C=Cc1cccc(NCC)c1, C10H13N

Harmonic vibrations (cm^-1): 31, 70, 105, 119, 198, 226, 241, 268, 336, 403, 430, 457, 501, 546, 558, 623, 674, 725, 749, 800, 828, 867, 889, 918, 925, 972, 980, 1011, 1017, 1076, 1093, 1108, 1165, 1176, 1187, 1208, 1292, 1304, 1312, 1342, 1362, 1388, 1422, 1461, 1472, 1501, 1507, 1511, 1537, 1549, 1632, 1656, 1682, 2981, 3040, 3054, 3116, 3134, 3150, 3158, 3169, 3183, 3200, 3208, 3244, 3592
Zero-point energy: 129.6 kcal/mol
Entropy at 298.15 K (vibrations below 60 cm^-1 counted as 60): 430.6 J/(mol K)
Rotational constants (GHz): 1.681, 0.705, 0.501

### CC(=O)Oc1cccc(NCO)c1, C9H11NO3

Harmonic vibrations (cm^-1): 18, 53, 72, 83, 93, 115, 186, 249, 269, 319, 324, 348, 438, 450, 474, 536, 538, 590, 607, 656, 685, 700, 756, 793, 871, 879, 926, 967, 978, 1014, 1028, 1034, 1070, 1080, 1097, 1134, 1175, 1199, 1253, 1266, 1300, 1317, 1355, 1377, 1409, 1439, 1478, 1481, 1487, 1510, 1532, 1550, 1648, 1664, 1821, 3033, 3067, 3084, 3142, 3174, 3183, 3198, 3216, 3220, 3627, 3826
Zero-point energy: 120.7 kcal/mol
Entropy at 298.15 K (vibrations below 60 cm^-1 counted as 60): 474.6 J/(mol K)
Rotational constants (GHz): 1.099, 0.550, 0.401

### C#C[C@H]1[C@H]2CCCN[C@]23C[C@@H](CC)CC[C@H]13, C15H23N

Harmonic vibrations (cm^-1): 61, 88, 94, 109, 134, 145, 181, 200, 234, 244, 287, 330, 342, 356, 387, 401, 411, 436, 466, 489, 514, 550, 570, 635, 639, 667, 681, 733, 758, 784, 814, 815, 862, 885, 895, 920, 938, 953, 965, 997, 1004, 1015, 1032, 1048, 1066, 1076, 1081, 1087, 1104, 1132, 1138, 1147, 1165, 1177, 1192, 1211, 1218, 1242, 1247, 1249, 1272, 1298, 1308, 1324, 1334, 1338, 1348, 1349, 1368, 1368, 1375, 1387, 1392, 1397, 1397, 1404, 1415, 1483, 1490, 1492, 1494, 1498, 1503, 1507, 1508, 1515, 1516, 2164, 2994, 3015, 3017, 3018, 3022, 3026, 3033, 3034, 3035, 3045, 3062, 3069, 3070, 3074, 3075, 3085, 3087, 3088, 3090, 3106, 3117, 3463, 3498
Zero-point energy: 221.5 kcal/mol
Entropy at 298.15 K (vibrations below 60 cm^-1 counted as 60): 503.3 J/(mol K)
Rotational constants (GHz): 0.893, 0.391, 0.309

### C#C[C@H]1[C@H]2CCCN[C@@]23C[C@H](CC)CC[C@H]13, C15H23N

Harmonic vibrations (cm^-1): 52, 70, 97, 104, 134, 141, 176, 194, 222, 254, 265, 274, 324, 343, 393, 414, 435, 445, 481, 501, 510, 546, 600, 633, 636, 640, 702, 745, 773, 791, 809, 832, 835, 849, 887, 923, 936, 956, 957, 969, 1001, 1009, 1035, 1039, 1044, 1069, 1077, 1103, 1119, 1125, 1136, 1151, 1168, 1190, 1196, 1212, 1239, 1242, 1254, 1270, 1281, 1292, 1310, 1320, 1324, 1327, 1328, 1350, 1357, 1363, 1374, 1377, 1385, 1393, 1417, 1435, 1452, 1465, 1488, 1490, 1496, 1500, 1508, 1513, 1513, 1516, 1523, 2164, 3005, 3015, 3023, 3027, 3036, 3042, 3044, 3051, 3055, 3055, 3057, 3062, 3074, 3082, 3083, 3085, 3091, 3105, 3109, 3109, 3115, 3462, 3520
Zero-point energy: 221.7 kcal/mol
Entropy at 298.15 K (vibrations below 60 cm^-1 counted as 60): 507.5 J/(mol K)
Rotational constants (GHz): 0.663, 0.445, 0.365